Computed positions (Å) and forces (eV/Å, ±0.009), distorted molecules. Atoms in the order of the SMILES, hydrogens last

## Cc1ccc(C[C@H](Br)C(=O)O)cc1

Energy above the relaxed shape: 1.832 eV

C1: at (-3.691, 1.023, 0.497); force (2.278, 1.011, 2.518)
C2: at (-2.198, 0.537, 0.605); force (-3.303, -2.728, -2.320)
C3: at (-1.163, 1.373, 0.752); force (2.358, 2.620, 1.003)
C4: at (0.181, 0.994, 0.817); force (-1.885, -2.838, -0.979)
C5: at (0.363, -0.433, 0.561); force (4.794, 2.992, 2.279)
C6: at (1.819, -0.934, 0.659); force (-0.609, -2.010, -1.106)
C7: at (2.291, -1.122, -0.810); force (3.726, 4.964, 4.074)
Br8: at (4.065, -1.984, -0.822); force (-0.278, 0.195, -0.146)
C9: at (2.470, 0.301, -1.475); force (2.518, 1.982, 5.466)
O10: at (2.891, 1.357, -0.869); force (-1.885, -4.115, -2.457)
O11: at (2.262, 0.188, -2.718); force (-0.160, 1.629, -3.608)
C12: at (-0.593, -1.344, 0.430); force (-4.715, 3.125, -1.093)
C13: at (-1.941, -0.810, 0.293); force (1.400, -1.078, 1.897)
H14: at (-3.686, 2.085, 0.217); force (-0.234, -0.466, -0.339)
H15: at (-4.092, 1.019, 1.539); force (0.031, -0.129, -0.733)
H16: at (-4.286, 0.396, -0.107); force (-0.505, -0.477, -0.796)
H17: at (-1.410, 2.407, 0.896); force (0.040, 0.511, 0.125)
H18: at (1.000, 1.665, 1.025); force (-0.016, -0.105, -0.201)
H19: at (1.874, -1.951, 1.138); force (-0.305, 0.841, -0.414)
H20: at (2.518, -0.336, 1.218); force (0.023, 0.641, -0.088)
H21: at (1.724, -1.680, -1.369); force (-3.189, -3.073, -2.885)
H22: at (2.495, 1.061, -3.144); force (-0.386, -1.100, 0.486)
H23: at (-0.421, -2.336, 0.292); force (0.576, -2.676, -0.252)
H24: at (-2.728, -1.555, 0.288); force (-0.275, 0.281, -0.434)

## CC(=O)NC(=O)CCC(=O)[S@](C)=O

Energy above the relaxed shape: 0.490 eV

C1: at (1.514, -3.886, 1.216); force (-0.002, 0.011, -0.019)
C2: at (0.468, -2.834, 0.955); force (-0.035, -0.033, 0.010)
O3: at (-0.720, -3.058, 0.963); force (0.034, 0.009, -0.003)
N4: at (1.006, -1.574, 0.721); force (-0.009, 0.006, -0.006)
C5: at (0.361, -0.368, 0.461); force (0.012, -0.023, 0.037)
O6: at (1.041, 0.622, 0.288); force (0.010, -0.007, -0.033)
C7: at (-1.143, -0.345, 0.409); force (-0.060, 0.030, 0.125)
C8: at (-1.633, 1.062, 0.129); force (0.168, -0.267, -0.791)
C9: at (-1.186, 1.470, -1.309); force (-2.459, 6.144, 9.110)
O10: at (-0.955, 0.829, -2.178); force (2.065, -5.815, -7.730)
S11: at (-1.146, 3.368, -1.442); force (0.076, 0.128, -0.562)
C12: at (0.644, 3.361, -1.656); force (-0.054, 0.063, 0.047)
O13: at (-1.448, 3.987, -0.130); force (-0.006, -0.204, 0.150)
H14: at (2.013, -3.679, 2.161); force (0.012, -0.001, 0.019)
H15: at (1.030, -4.854, 1.267); force (-0.004, -0.003, 0.002)
H16: at (2.267, -3.889, 0.430); force (0.000, -0.002, -0.006)
H17: at (2.009, -1.484, 0.729); force (0.008, 0.003, 0.004)
H18: at (-1.537, -0.726, 1.350); force (0.021, -0.037, -0.020)
H19: at (-1.473, -1.048, -0.355); force (-0.008, -0.023, 0.010)
H20: at (-2.725, 1.098, 0.152); force (0.053, -0.004, -0.085)
H21: at (-1.285, 1.787, 0.864); force (0.093, 0.041, -0.236)
H22: at (1.102, 2.937, -0.766); force (0.016, -0.007, 0.005)
H23: at (0.877, 2.770, -2.539); force (0.022, 0.006, -0.020)
H24: at (0.937, 4.398, -1.796); force (0.047, -0.018, -0.011)

## C#CC\C=C/C=C/C=C/[C@H]1CO1

Energy above the relaxed shape: 1.605 eV

C1: at (-3.038, -1.357, -4.497); force (-5.679, 3.735, -7.066)
C2: at (-2.370, -1.860, -3.734); force (6.804, -4.766, 7.671)
C3: at (-1.418, -2.453, -2.677); force (-1.502, 2.472, 0.114)
C4: at (-2.053, -2.343, -1.282); force (-1.156, -0.650, -0.252)
C5: at (-1.645, -1.603, -0.229); force (-0.673, -0.285, 0.682)
C6: at (-0.466, -0.741, -0.157); force (-2.428, -4.742, -7.544)
C7: at (-0.098, -0.154, 0.852); force (2.563, 4.976, 8.375)
C8: at (1.069, 0.725, 0.997); force (-0.727, -0.811, -0.011)
C9: at (1.452, 1.348, 2.099); force (0.897, 1.264, -0.679)
C10: at (2.615, 2.276, 2.189); force (-0.861, -3.359, -1.667)
C11: at (2.673, 3.412, 2.975); force (-1.723, 0.335, 4.362)
O12: at (3.350, 2.168, 3.400); force (0.316, 0.714, -0.381)
H13: at (-3.617, -1.060, -5.355); force (0.217, 0.104, 0.682)
H14: at (-0.514, -1.847, -2.671); force (0.068, -0.004, -0.231)
H15: at (-1.132, -3.439, -2.935); force (-0.009, -1.034, -0.184)
H16: at (-3.032, -2.893, -1.173); force (1.244, 0.537, -0.072)
H17: at (-2.256, -1.658, 0.723); force (0.694, 0.093, -1.261)
H18: at (0.144, -0.694, -1.050); force (0.011, 0.104, -0.183)
H19: at (-0.690, -0.198, 1.770); force (-0.013, -0.176, -0.158)
H20: at (1.668, 0.847, 0.151); force (0.870, 0.171, -1.473)
H21: at (0.916, 1.272, 2.973); force (-1.296, -0.313, 1.979)
H22: at (3.200, 2.233, 1.312); force (0.842, 0.141, -0.925)
H23: at (3.305, 4.221, 2.815); force (0.957, 1.174, -0.560)
H24: at (1.861, 3.564, 3.736); force (0.584, 0.321, -1.220)

## C#CC#CCc1ccc(C)cc1

Energy above the relaxed shape: 5.365 eV

C1: at (2.466, 4.819, -1.560); force (8.711, 7.205, -5.795)
C2: at (1.741, 4.094, -1.051); force (-4.992, -4.574, 3.146)
C3: at (0.802, 3.289, -0.475); force (-1.140, -0.539, 1.621)
C4: at (-0.012, 2.736, 0.268); force (1.753, -0.533, -1.966)
C5: at (-0.931, 1.769, 0.837); force (-2.963, 0.707, -0.531)
C6: at (-0.841, 0.169, 0.444); force (6.505, 10.147, 12.665)
C7: at (-1.280, -0.423, -0.527); force (-6.531, 1.991, -8.187)
C8: at (-1.029, -1.713, -0.698); force (-4.909, -2.564, -8.559)
C9: at (-0.208, -2.382, -0.002); force (2.552, -1.201, 4.678)
C10: at (0.132, -3.810, -0.165); force (-4.939, -1.845, 0.709)
C11: at (0.246, -1.641, 1.141); force (3.177, -1.862, 3.178)
C12: at (0.084, -0.337, 1.553); force (-3.981, -3.453, -7.359)
H13: at (3.372, 5.470, -2.146); force (-3.427, -2.291, 2.210)
H14: at (-0.956, 2.054, 1.935); force (-0.017, -1.332, -0.957)
H15: at (-1.927, 2.185, 0.471); force (0.712, -0.713, 0.426)
H16: at (-2.005, 0.263, -1.268); force (1.948, -2.237, 1.744)
H17: at (-1.581, -2.189, -1.683); force (1.502, 0.833, 2.530)
H18: at (0.952, -3.898, -0.781); force (1.877, -0.765, -1.089)
H19: at (0.185, -4.312, 0.834); force (0.538, 0.375, -0.990)
H20: at (-0.868, -4.380, -0.694); force (2.916, 1.542, 1.162)
H21: at (0.871, -2.243, 1.824); force (-0.031, -0.018, -0.352)
H22: at (0.587, 0.188, 2.270); force (0.740, 1.130, 1.717)